A distorted molecule: calculated positions (Å) and forces (eV/Å, ±0.009); atoms in the order of the SMILES, hydrogens last

**NC(=O)CO[SiH2]c1ccccc1**

Energy above the relaxed shape: 5.240 eV

atom x y z Fx Fy Fz
N1 -1.399 3.686 0.408 -0.052 10.885 4.739
C2 -1.584 3.075 -0.673 1.947 -10.099 16.069
O3 -1.630 3.314 -1.694 -1.936 7.949 -22.412
C4 -1.455 1.618 -0.444 -1.882 -4.422 -0.798
O5 -1.289 1.272 0.878 0.332 -1.784 2.536
Si6 -1.097 -0.307 1.448 0.161 0.968 -0.194
C7 0.313 -1.093 0.544 -1.642 -4.037 -2.301
C8 1.573 -0.711 0.465 3.741 5.091 2.470
C9 2.661 -1.363 -0.133 1.364 1.196 -2.875
C10 2.453 -2.386 -1.115 0.403 -0.067 5.378
C11 1.213 -3.044 -0.778 2.456 -0.371 -4.685
C12 0.212 -2.376 -0.220 -3.751 1.681 2.713
H13 -1.494 4.889 0.422 0.429 -4.724 -0.382
H14 -1.302 3.363 1.333 -0.079 -1.169 0.365
H15 -2.385 1.065 -0.877 0.927 1.220 0.686
H16 -0.689 1.132 -1.065 0.390 0.825 0.040
H17 -0.671 -0.217 2.933 -0.681 0.024 -1.134
H18 -2.313 -1.149 1.110 0.469 0.443 0.422
H19 1.853 0.366 0.973 -0.493 -2.706 -1.003
H20 3.635 -0.792 -0.102 -1.070 -0.906 0.053
H21 3.346 -2.939 -1.425 -0.623 0.323 -0.662
H22 1.060 -3.872 -1.476 -0.683 -0.300 0.836
H23 -0.784 -2.827 -0.266 0.272 -0.024 0.138